# Computed isomers of C14H27N (isolated molecules, 298.15 K, ±0.2 kcal/mol)

| isomer | ΔH relative to the lowest isomer listed (kcal/mol) |
| --- | --- |
| CC(C)[C@@H]1CC[C@@H]2CCNCCC[C@@H]2C1 | 4.6 |
| CC(C)[C@@H]1CC[C@@H]2CCNCCC[C@H]2C1 | 2.3 |
| CC(C)[C@@H]1CC[C@H]2CCNCCC[C@H]2C1 | 0.8 |
| CC(C)[C@@H]1CC[C@H]2CCNCCC[C@@H]2C1 | 0.0 |